# Computed effects of one substituent (isolated molecules, 298.15 K, from a machine-learned potential, ±0.6 kcal/mol)

## Bond dissociation enthalpy

substituent      molecule                   product                            bond dissociation enthalpy (kcal/mol)
phenoxy          C=CCC(=O)C(O)Oc1ccccc1     C=CCC(=O)C([O])Oc1ccccc1 + [H]     105.4
4-methoxyphenyl  C=CCC(=O)C(O)c1ccc(OC)cc1  C=CCC(=O)C([O])c1ccc(OC)cc1 + [H]  106.2
4-chlorophenyl   C=CCC(=O)C(O)c1ccc(Cl)cc1  C=CCC(=O)C([O])c1ccc(Cl)cc1 + [H]  107.1
propargyl        C#CCC(O)C(=O)CC=C          C#CCC([O])C(=O)CC=C + [H]          107.5
H                C=CCC(=O)CO                C=CCC(=O)C[O] + [H]                107.6
carboxy          C=CCC(=O)C(O)C(=O)O        C=CCC(=O)C([O])C(=O)O + [H]        110.8

## Deprotonation enthalpy

substituent    molecule             product                  deprotonation enthalpy (kcal/mol)
carbamoyl      COC(=O)CCCCC(N)=O    COC(=O)[CH-]CCCC(N)=O    355.3
acetamido      COC(=O)CCCCNC(C)=O   COC(=O)[CH-]CCCNC(C)=O   355.7
cyano          COC(=O)CCCCC#N       COC(=O)[CH-]CCCC#N       360.0
hydroxymethyl  COC(=O)CCCCCO        COC(=O)[CH-]CCCCO        361.1
nitrosooxy     COC(=O)CCCCON=O      COC(=O)[CH-]CCCON=O      362.6
formyl         COC(=O)CCCCC=O       COC(=O)[CH-]CCCC=O       363.3
chloro         COC(=O)CCCCCl        COC(=O)[CH-]CCCCl        364.0
mercapto       COC(=O)CCCCS         COC(=O)[CH-]CCCS         365.7
isopropyl      COC(=O)CCCCC(C)C     COC(=O)[CH-]CCCC(C)C     370.2
vinyl          C=CCCCCC(=O)OC       C=CCCC[CH-]C(=O)OC       370.4
tert-butyl     COC(=O)CCCCC(C)(C)C  COC(=O)[CH-]CCCC(C)(C)C  370.8
ethyl          CCCCCCC(=O)OC        CCCCC[CH-]C(=O)OC        371.2

## Loss of hydrogen from the alcohol

substituent    molecule                   product                              reaction enthalpy (kcal/mol)
dimethylamino  CN(C)C(O)C(=O)OCCl         CN(C)C(=O)C(=O)OCCl + [H][H]         6.8
methoxy        COC(O)C(=O)OCCl            COC(=O)C(=O)OCCl + [H][H]            9.2
acetoxy        CC(=O)OC(O)C(=O)OCCl       CC(=O)OC(=O)C(=O)OCCl + [H][H]       18.9
bromo          O=C(OCCl)C(O)Br            O=C(Br)C(=O)OCCl + [H][H]            21.7
methyl         CC(O)C(=O)OCCl             CC(=O)C(=O)OCCl + [H][H]             21.7
ethyl          CCC(O)C(=O)OCCl            CCC(=O)C(=O)OCCl + [H][H]            22.0
tert-butyl     CC(C)(C)C(O)C(=O)OCCl      CC(C)(C)C(=O)C(=O)OCCl + [H][H]      22.7
benzyl         O=C(OCCl)C(O)Cc1ccccc1     O=C(Cc1ccccc1)C(=O)OCCl + [H][H]     22.8
ethynyl        C#CC(O)C(=O)OCCl           C#CC(=O)C(=O)OCCl + [H][H]           22.9
carboxy        O=C(O)C(O)C(=O)OCCl        O=C(O)C(=O)C(=O)OCCl + [H][H]        28.8
nitro          O=C(OCCl)C(O)[N+](=O)[O-]  O=C(OCCl)C(=O)[N+](=O)[O-] + [H][H]  29.6
formyl         O=CC(O)C(=O)OCCl           O=CC(=O)C(=O)OCCl + [H][H]           29.9